**Electron affinities of radicals, calculated (isolated molecules, 298.15 K, ±0.5 kcal/mol)**

radical: anion; electron affinity (kcal/mol)
- N#C[CH]CC(=O)ON=CN: N#C[CH-]CC(=O)ON=CN; 48.1
- Cc1ccc(C=NOC(=O)[CH]Cl)cc1: Cc1ccc(C=NOC(=O)[CH-]Cl)cc1; 50.2
- N#CC=NOC(=O)[CH]C1CC1: N#CC=NOC(=O)[CH-]C1CC1; 51.9
- N#CC[CH]C(=O)ON=CN: N#CC[CH-]C(=O)ON=CN; 53.0
- N#CCCC(=O)ON=C[NH]: N#CCCC(=O)ON=C[NH-]; 66.8
- N#CCC=NOC(=O)[CH]c1ccncc1: N#CCC=NOC(=O)[CH-]c1ccncc1; 67.0
- N#C[CH]C=NOC(=O)Cc1ccncc1: N#C[CH-]C=NOC(=O)Cc1ccncc1; 68.2
- N#C[CH]C=NOC(=O)CC(=O)O: N#C[CH-]C=NOC(=O)CC(=O)O; 70.6
- N#C[CH]C=NOC(=O)CC(N)=O: N#C[CH-]C=NOC(=O)CC(N)=O; 73.3
- N#CCC=NOC(=O)[CH]C(N)=O: N#CCC=NOC(=O)[CH-]C(N)=O; 73.8
- N#CCC=NOC(=O)[CH]C(=O)O: N#CCC=NOC(=O)[CH-]C(=O)O; 80.6
- N#CCC=NOC(=O)CC([NH])=O: N#CCC=NOC(=O)CC([NH-])=O; 84.8
- N#CCC=NOC(=O)CC([O])=O: N#CCC=NOC(=O)CC(=O)[O-]; 100.3